## Calculated proton affinities (isolated molecules, 298.15 K, machine-learned potential, ±0.02 eV)

### OC(C=CCF)CCl

| ion formed | atom | proton affinity (eV) |
| --- | --- | --- |
| [OH2+]C(C=CCF)CCl | O | 8.387 |

### OC([SiH3])C=CBr

| ion formed | atom | proton affinity (eV) |
| --- | --- | --- |
| [OH2+]C([SiH3])C=CBr | O | 8.237 |

### OCC(O)C=CF

| ion formed | atom | proton affinity (eV) |
| --- | --- | --- |
| OCC([OH2+])C=CF | O | 8.432 |
| OC(C=CF)C[OH2+] | O | 8.419 |

### OCCC=CC(O)CF

| ion formed | atom | proton affinity (eV) |
| --- | --- | --- |
| OCCC=CC([OH2+])CF | O | 9.112 |
| OC(C=CCC[OH2+])CF | O | 9.030 |

### C#CC=CCOC=C

| ion formed | atom | proton affinity (eV) |
| --- | --- | --- |
| C#CC=CC[OH+]C=C | O | 8.335 |

### C=COC(C)C=CF

| ion formed | atom | proton affinity (eV) |
| --- | --- | --- |
| C=C[OH+]C(C)C=CF | O | 8.251 |